**Computed conformers (isolated molecules, atoms numbered as in the SMILES, hydrogens last, machine-learned potential, ±0.1 kcal/mol)**

**COc1cccc(OCC(N)=O)c1**

conformer: shape | relative energy (kcal/mol)
- 1: C1-O2-C3-C4 -179°; C6-C7-O8-C9 -175°; C7-O8-C9-C10 -75°; O8-C9-C10-N11 -27°; C9-C10-N11-H22 10° | 0.00
- 2: C1-O2-C3-C4 0°; C6-C7-O8-C9 180°; C7-O8-C9-C10 -180°; O8-C9-C10-N11 0°; C9-C10-N11-H22 -1° | 0.04
- 3: C1-O2-C3-C4 -180°; C6-C7-O8-C9 6°; C7-O8-C9-C10 -77°; O8-C9-C10-N11 -23°; C9-C10-N11-H22 10° | 0.09
- 4: C1-O2-C3-C4 179°; C6-C7-O8-C9 -1°; C7-O8-C9-C10 -180°; O8-C9-C10-N11 -1°; C9-C10-N11-H22 179° | 0.15
- 5: C1-O2-C3-C4 1°; C6-C7-O8-C9 -174°; C7-O8-C9-C10 -79°; O8-C9-C10-N11 -20°; C9-C10-N11-H22 9° | 0.20

**COc1cccc(OCC=O)c1**

- 1: C1-O2-C3-C4 180°; C6-C7-O8-C9 0°; C7-O8-C9-C10 72°; O8-C9-C10-O11 -167° | 0.00
- 2: C1-O2-C3-C4 0°; C6-C7-O8-C9 179°; C7-O8-C9-C10 -179°; O8-C9-C10-O11 -179° | 0.11
- 3: C1-O2-C3-C4 -179°; C6-C7-O8-C9 2°; C7-O8-C9-C10 179°; O8-C9-C10-O11 -178° | 0.12
- 4: C1-O2-C3-C4 0°; C6-C7-O8-C9 180°; C7-O8-C9-C10 -72°; O8-C9-C10-O11 168° | 0.16
- 5: C1-O2-C3-C4 -178°; C6-C7-O8-C9 180°; C7-O8-C9-C10 -70°; O8-C9-C10-O11 160° | 0.40

**COc1cccc(OCCO)c1**

- 1: C1-O2-C3-C4 -1°; C6-C7-O8-C9 177°; C7-O8-C9-C10 -176°; O8-C9-C10-O11 63°; C9-C10-O11-H23 -55° | 0.00
- 2: C1-O2-C3-C4 179°; C6-C7-O8-C9 2°; C7-O8-C9-C10 177°; O8-C9-C10-O11 -63°; C9-C10-O11-H23 54° | 0.06
- 3: C1-O2-C3-C4 0°; C6-C7-O8-C9 0°; C7-O8-C9-C10 -178°; O8-C9-C10-O11 63°; C9-C10-O11-H23 -55° | 0.41
- 4: C1-O2-C3-C4 1°; C6-C7-O8-C9 -180°; C7-O8-C9-C10 -83°; O8-C9-C10-O11 -60°; C9-C10-O11-H23 54° | 1.49

**COc1cccc(OCNC(C)=O)c1**

- 1: C1-O2-C3-C4 178°; C6-C7-O8-C9 173°; C7-O8-C9-N10 -73°; O8-C9-N10-C11 119°; C9-N10-C11-C12 -176° | 0.00
- 2: C1-O2-C3-C4 -178°; C6-C7-O8-C9 -174°; C7-O8-C9-N10 74°; O8-C9-N10-C11 -117°; C9-N10-C11-C12 176° | 0.07
- 3: C1-O2-C3-C4 -178°; C6-C7-O8-C9 -4°; C7-O8-C9-N10 -74°; O8-C9-N10-C11 121°; C9-N10-C11-C12 -177° | 1.22
- 4: C1-O2-C3-C4 1°; C6-C7-O8-C9 177°; C7-O8-C9-N10 -73°; O8-C9-N10-C11 122°; C9-N10-C11-C12 -179° | 1.57
- 5: C1-O2-C3-C4 -1°; C6-C7-O8-C9 -180°; C7-O8-C9-N10 180°; O8-C9-N10-C11 -74°; C9-N10-C11-C12 -15° | 3.37

**COc1cccc(OCS)c1**

- 1: C1-O2-C3-C4 -180°; C6-C7-O8-C9 -10°; C7-O8-C9-S10 -76°; O8-C9-S10-H20 75° | 0.00
- 2: C1-O2-C3-C4 -179°; C6-C7-O8-C9 2°; C7-O8-C9-S10 -76°; O8-C9-S10-H20 -74° | 0.01
- 3: C1-O2-C3-C4 0°; C6-C7-O8-C9 172°; C7-O8-C9-S10 -77°; O8-C9-S10-H20 76° | 0.03
- 4: C1-O2-C3-C4 0°; C6-C7-O8-C9 3°; C7-O8-C9-S10 73°; O8-C9-S10-H20 72° | 0.35
- 5: C1-O2-C3-C4 -1°; C6-C7-O8-C9 3°; C7-O8-C9-S10 -76°; O8-C9-S10-H20 -74° | 0.37

**COc1cccc(OCSC)c1**

- 1: C1-O2-C3-C4 -180°; C6-C7-O8-C9 2°; C7-O8-C9-S10 -77°; O8-C9-S10-C11 -66° | 0.00
- 2: C1-O2-C3-C4 1°; C6-C7-O8-C9 178°; C7-O8-C9-S10 77°; O8-C9-S10-C11 66° | 0.02
- 3: C1-O2-C3-C4 178°; C6-C7-O8-C9 174°; C7-O8-C9-S10 78°; O8-C9-S10-C11 64° | 0.26
- 4: C1-O2-C3-C4 0°; C6-C7-O8-C9 -2°; C7-O8-C9-S10 77°; O8-C9-S10-C11 66° | 0.29
- 5: C1-O2-C3-C4 -1°; C6-C7-O8-C9 -174°; C7-O8-C9-S10 178°; O8-C9-S10-C11 -67° | 0.90